Computed positions (Å), relaxed molecules. Atoms in the order of the SMILES, hydrogens last

COc1ccc(/C=C\CS)cc1:

atom x y z
C1 1.406 -0.823 4.007
O2 1.903 -0.590 2.704
C3 0.995 -0.249 1.753
C4 -0.373 -0.125 1.977
C5 -1.209 0.231 0.921
C6 -0.720 0.451 -0.366
C7 -1.661 0.818 -1.435
C8 -1.624 0.461 -2.728
C9 -0.619 -0.433 -3.366
S10 0.504 0.469 -4.488
C11 0.665 0.342 -0.560
C12 1.510 -0.003 0.479
H13 0.687 -1.645 4.015
H14 0.938 0.073 4.416
H15 2.266 -1.091 4.612
H16 -0.798 -0.294 2.954
H17 -2.271 0.328 1.106
H18 -2.498 1.430 -1.119
H19 -2.396 0.844 -3.384
H20 -0.042 -0.987 -2.632
H21 -1.115 -1.149 -4.020
H22 0.784 1.470 -3.647
H23 1.093 0.553 -1.529
H24 2.577 -0.081 0.328

COC/C(O)=C/OC(C)=O:

atom x y z
C1 2.180 -1.475 1.806
O2 0.924 -1.611 2.448
C3 -0.145 -1.667 1.519
C4 -0.363 -0.330 0.886
O5 -0.381 0.725 1.745
C6 -0.558 -0.177 -0.422
O7 -0.819 1.076 -0.934
C8 -0.917 1.170 -2.285
C9 -1.227 2.579 -2.684
O10 -0.778 0.238 -3.029
H11 2.934 -1.457 2.586
H12 2.365 -2.324 1.141
H13 2.234 -0.553 1.223
H14 -1.020 -1.949 2.106
H15 0.031 -2.427 0.753
H16 0.009 0.413 2.570
H17 -0.544 -0.996 -1.121
H18 -0.506 3.257 -2.234
H19 -2.213 2.848 -2.308
H20 -1.207 2.660 -3.765